Calculated conformers (isolated molecules, atoms numbered as in the SMILES, hydrogens last, from a machine-learned potential, ±0.004 eV)

N#Cc1ccc([C@H]2O[C@H]2CCO)cc1:

| conformer | shape | relative energy (eV) |
| --- | --- | --- |
| 1 | C5-C6-C7-O8 173°; O8-C9-C10-C11 -57°; C9-C10-C11-O12 71°; C10-C11-O12-H23 -54°; hydrogen bond O12-H···O8 2.09 Å | 0.000 |
| 2 | C5-C6-C7-O8 4°; O8-C9-C10-C11 167°; C9-C10-C11-O12 -59°; C10-C11-O12-H23 -59° | 0.022 |
| 3 | C5-C6-C7-O8 -178°; O8-C9-C10-C11 -73°; C9-C10-C11-O12 -64°; C10-C11-O12-H23 173° | 0.032 |

N#Cc1ccc([C@H]2O[C@@H]2CCO)cc1:

| conformer | shape | relative energy (eV) |
| --- | --- | --- |
| 1 | C5-C6-C7-O8 -18°; O8-C9-C10-C11 64°; C9-C10-C11-O12 -72°; C10-C11-O12-H23 45°; hydrogen bond O12-H···O8 2.11 Å | 0.000 |
| 2 | C5-C6-C7-O8 169°; O8-C9-C10-C11 -160°; C9-C10-C11-O12 62°; C10-C11-O12-H23 179° | 0.017 |
| 3 | C5-C6-C7-O8 165°; O8-C9-C10-C11 -52°; C9-C10-C11-O12 -71°; C10-C11-O12-H23 -69° | 0.036 |
| 4 | C5-C6-C7-O8 164°; O8-C9-C10-C11 76°; C9-C10-C11-O12 178°; C10-C11-O12-H23 177° | 0.051 |
| 5 | C5-C6-C7-O8 -12°; O8-C9-C10-C11 -160°; C9-C10-C11-O12 64°; C10-C11-O12-H23 73° | 0.054 |

C=C[C@H]1C[C@H](C(C)C)CC[C@H]1OC(C)=O:

| conformer | shape | relative energy (eV) |
| --- | --- | --- |
| 1 | C1-C2-C3-C4 117°; C4-C5-C6-C7 58°; C10-C11-O12-C13 -162°; C11-O12-C13-C14 -177°; C2 on C3 axial; C6 on C5 equatorial; O12 on C11 equatorial | 0.000 |
| 2 | C1-C2-C3-C4 119°; C4-C5-C6-C7 54°; C10-C11-O12-C13 -82°; C11-O12-C13-C14 -178°; C2 on C3 equatorial; C6 on C5 axial; O12 on C11 axial | 0.022 |
| 3 | C1-C2-C3-C4 15°; C4-C5-C6-C7 169°; C10-C11-O12-C13 -156°; C11-O12-C13-C14 179°; C2 on C3 axial; C6 on C5 equatorial; O12 on C11 equatorial | 0.031 |
| 4 | C1-C2-C3-C4 -135°; C4-C5-C6-C7 54°; C10-C11-O12-C13 -91°; C11-O12-C13-C14 -179°; C2 on C3 equatorial; C6 on C5 axial; O12 on C11 axial | 0.064 |
| 5 | C1-C2-C3-C4 -136°; C4-C5-C6-C7 57°; C10-C11-O12-C13 -83°; C11-O12-C13-C14 -179°; C2 on C3 axial; C6 on C5 equatorial; O12 on C11 equatorial | 0.089 |

C=C[C@H]1C[C@H](C(C)C)CC[C@@H]1OC(C)=O:

| conformer | shape | relative energy (eV) |
| --- | --- | --- |
| 1 | C1-C2-C3-C4 8°; C4-C5-C6-C7 -179°; C10-C11-O12-C13 157°; C11-O12-C13-C14 179°; C2 on C3 axial; C6 on C5 equatorial; O12 on C11 axial | 0.000 |
| 2 | C1-C2-C3-C4 123°; C4-C5-C6-C7 178°; C10-C11-O12-C13 81°; C11-O12-C13-C14 180°; C2 on C3 axial; C6 on C5 equatorial; O12 on C11 axial | 0.013 |
| 3 | C1-C2-C3-C4 122°; C4-C5-C6-C7 70°; C10-C11-O12-C13 82°; C11-O12-C13-C14 -178°; C2 on C3 axial; C6 on C5 equatorial; O12 on C11 axial | 0.016 |
| 4 | C1-C2-C3-C4 -110°; C4-C5-C6-C7 -51°; C10-C11-O12-C13 92°; C11-O12-C13-C14 179°; C2 on C3 equatorial; C6 on C5 axial; O12 on C11 equatorial | 0.169 |
| 5 | C1-C2-C3-C4 126°; C4-C5-C6-C7 60°; C10-C11-O12-C13 83°; C11-O12-C13-C14 -179° | 0.180 |

C=C[C@H]1C[C@@H](C(C)C)CC[C@H]1OC(C)=O:

| conformer | shape | relative energy (eV) |
| --- | --- | --- |
| 1 | C1-C2-C3-C4 119°; C4-C5-C6-C7 -66°; C10-C11-O12-C13 -82°; C11-O12-C13-C14 -180°; C2 on C3 equatorial; C6 on C5 equatorial; O12 on C11 axial | 0.000 |
| 2 | C1-C2-C3-C4 118°; C4-C5-C6-C7 -57°; C10-C11-O12-C13 -83°; C11-O12-C13-C14 178°; C2 on C3 equatorial; C6 on C5 equatorial; O12 on C11 axial | 0.002 |
| 3 | C1-C2-C3-C4 0°; C4-C5-C6-C7 -179°; C10-C11-O12-C13 -85°; C11-O12-C13-C14 -177°; C2 on C3 equatorial; C6 on C5 equatorial; O12 on C11 axial | 0.019 |
| 4 | C1-C2-C3-C4 -135°; C4-C5-C6-C7 67°; C10-C11-O12-C13 -95°; C11-O12-C13-C14 179°; C2 on C3 equatorial; C6 on C5 equatorial; O12 on C11 axial | 0.051 |
| 5 | C1-C2-C3-C4 118°; C4-C5-C6-C7 56°; C10-C11-O12-C13 -166°; C11-O12-C13-C14 -176° | 0.225 |

C=C[C@H]1C[C@@H](C(C)C)CC[C@@H]1OC(C)=O:

| conformer | shape | relative energy (eV) |
| --- | --- | --- |
| 1 | C1-C2-C3-C4 118°; C4-C5-C6-C7 179°; C10-C11-O12-C13 140°; C11-O12-C13-C14 176°; C2 on C3 equatorial; C6 on C5 equatorial; O12 on C11 equatorial | 0.000 |
| 2 | C1-C2-C3-C4 119°; C4-C5-C6-C7 66°; C10-C11-O12-C13 139°; C11-O12-C13-C14 174°; C2 on C3 equatorial; C6 on C5 equatorial; O12 on C11 equatorial | 0.004 |
| 3 | C1-C2-C3-C4 -3°; C4-C5-C6-C7 180°; C10-C11-O12-C13 83°; C11-O12-C13-C14 177°; C2 on C3 equatorial; C6 on C5 equatorial; O12 on C11 equatorial | 0.032 |
| 4 | C1-C2-C3-C4 -111°; C4-C5-C6-C7 67°; C10-C11-O12-C13 91°; C11-O12-C13-C14 178°; C2 on C3 equatorial; C6 on C5 equatorial; O12 on C11 equatorial | 0.043 |
| 5 | C1-C2-C3-C4 -110°; C4-C5-C6-C7 -166°; C10-C11-O12-C13 96°; C11-O12-C13-C14 -179°; C2 on C3 equatorial; C6 on C5 equatorial; O12 on C11 equatorial | 0.055 |